Reaction thermochemistry (computed, gas phase, 298.15 K, ±0.7 kcal/mol)

reaction                                                                               ΔH (kcal/mol)  Gibbs energy of reaction (kcal/mol)  log10 K
C=C(C)CC(N)(O)C1CC1 + O = CC(C)(O)CC(N)(O)C1CC1                                        -11.7          0.1                                  -0.1
C=C(C)CC(N)(O)C1CC1 + Cl = CC(CCl)CC(N)(O)C1CC1                                        -11.8          -1.2                                 0.9
C=C(C)CC(N)(O)C1CC1 + Br = CC(CBr)CC(N)(O)C1CC1                                        -12.5          -1.8                                 1.3
C=C(C)CC(N)(O)C1CC1 + BrBr = CC(Br)(CBr)CC(N)(O)C1CC1                                  -25.0          -13.0                                9.6
C=C(C)CC(N)(O)C1CC1 + [H][H] = CC(C)CC(N)(O)C1CC1                                      -25.8          -17.5                                12.9
C=C(C)CC(N)(O)C1CC1 + [H][H] = C=C(C)CC(N)(O)CCC                                       -34.6          -27.2                                19.9
C=C(C)CC(N)(O)C1CC1 = C=C(C)CC(N)=C1CC1 + O                                            21.7           8.8                                  -6.4
C=C(C)CC(N)(O)C1CC1 + ClCl = C=C(C)CC(N)(O)C1CC1Cl + Cl                                -27.9          -27.5                                20.1
CN(C)c1nnns1 + ClCl = CN(CCl)c1nnns1 + Cl                                              -29.9          -29.0                                21.3
CC(=O)c1ccc(Cc2ccccc2)nn1 + O[N+](=O)[O-] = CC(=O)c1ccc(Cc2ccccc2[N+](=O)[O-])nn1 + O  -28.6          -26.6                                19.5
CC(=O)c1ccc(Cc2ccccc2)nn1 + ClCl = CC(=O)c1ccc(Cc2ccccc2Cl)nn1 + Cl                    -29.8          -28.9                                21.2
CC(=O)c1ccc(Cc2ccccc2)nn1 + O = CC(O)(O)c1ccc(Cc2ccccc2)nn1                            -4.9           7.3                                  -5.3
CC(=O)c1ccc(Cc2ccccc2)nn1 + C = CC(=O)c1ccc(C)nn1 + Cc1ccccc1                          2.7            -1.2                                 0.9
CC(=O)c1ccc(Cc2ccccc2)nn1 + ClCl = O=C(CCl)c1ccc(Cc2ccccc2)nn1 + Cl                    -24.1          -23.2                                17.0
CC(=O)c1ccc(Cc2ccccc2)nn1 + ClCl = CC(=O)c1ccc(Cc2cccc(Cl)c2)nn1 + Cl                  -29.4          -28.6                                20.9
CC(=O)c1ccc(Cc2ccccc2)nn1 + NO = CC(=NO)c1ccc(Cc2ccccc2)nn1 + O                        -11.2          -9.6                                 7.1
CC(=O)c1ccc(Cc2ccccc2)nn1 + C#N = CC(O)(C#N)c1ccc(Cc2ccccc2)nn1                        -9.5           2.5                                  -1.8